## Computed reaction energies (gas phase, 298.15 K, ±3 kJ/mol)

| reaction | type | reaction enthalpy (kJ/mol) |
| --- | --- | --- |
| CC(CCO)OO + CSC (dimethyl sulfide) → CC(O)CCO + CS(C)=O (dimethyl sulfoxide) | oxidation of dimethyl sulfide by the hydroperoxide | -188 |
| CC(C)CC(O)N=O + C (methane) → CC(C)C (isobutane) + CC(O)N=O | exchange of groups with methane | 10 |
| O=CCC(=O)OCCl + OO (hydrogen peroxide) → O=C(O)CC(=O)OCCl + O (water) | oxidation of the C(=O)-H group with hydrogen peroxide | -368 |
| CNC(=O)OCC(N)=O + O (water) → CN (methylamine) + NC(=O)COC(=O)O | hydrolysis of the C(=O)-N bond | 39 |
| C=C(Cl)C=CC(N)=O + C=C (ethylene) → NC(=O)C1C=C(Cl)CCC1 | Diels-Alder reaction with ethylene | -167 |
| CC(O)CO[N+](=O)[O-] + C (methane) → CC(C)O (2-propanol) + CO[N+](=O)[O-] (methyl nitrate) | exchange of groups with methane | 22 |
| C=CCC(O)C=COC + C=CC=C (1,3-butadiene) → COC=CC(O)CC1CC=CCC1 | Diels-Alder reaction with 1,3-butadiene | -160 |
| CC(=O)C=CCN(C)C + NO (hydroxylamine) → CC(C=CCN(C)C)=NO + O (water) | oxime formation | -50 |